Effects of one substituent (computed, isolated molecules, 298.15 K, from a machine-learned potential, ±0.6 kcal/mol)

Bond dissociation enthalpy

substituent	molecule	product	bond dissociation enthalpy (kcal/mol)
amino	Nc1cccc2cc(C(F)(F)F)[nH]c12	Nc1cccc2[c]c(C(F)(F)F)[nH]c12 + [H]	120.7
methylthio	CSc1cccc2cc(C(F)(F)F)[nH]c12	CSc1cccc2[c]c(C(F)(F)F)[nH]c12 + [H]	120.8
bromo	FC(F)(F)c1cc2cccc(Br)c2[nH]1	FC(F)(F)c1[c]c2cccc(Br)c2[nH]1 + [H]	120.9
chloro	FC(F)(F)c1cc2cccc(Cl)c2[nH]1	FC(F)(F)c1[c]c2cccc(Cl)c2[nH]1 + [H]	120.9
tert-butyl	CC(C)(C)c1cccc2cc(C(F)(F)F)[nH]c12	CC(C)(C)c1cccc2[c]c(C(F)(F)F)[nH]c12 + [H]	120.9

substituent	molecule	product	bond dissociation enthalpy (kcal/mol)
4-cyanophenyl	CN(C)C(=O)Cc1ccc(C#N)cc1	CN(C)[C]=O + [CH2]c1ccc(C#N)cc1	72.1
formyl	CN(C)C(=O)CC=O	CN(C)[C]=O + [CH2]C=O	77.3
methoxy	COCC(=O)N(C)C	[CH2]OC + CN(C)[C]=O	80.1
cyclopropyl	CN(C)C(=O)CC1CC1	CN(C)[C]=O + [CH2]C1CC1	81.3
fluoro	CN(C)C(=O)CF	CN(C)[C]=O + [CH2]F	83.4

Proton affinity

substituent	molecule	product	proton affinity (kcal/mol)
hydroxy	O=C(CO)CF	OCC(=[OH+])CF	189.4
phenoxy	O=C(CF)COc1ccccc1	[OH+]=C(CF)COc1ccccc1	194.5
isopropenyl	C=C(C)CC(=O)CF	C=C(C)CC(=[OH+])CF	194.5
isopropyl	CC(C)CC(=O)CF	CC(C)CC(=[OH+])CF	194.9
tert-butyl	CC(C)(C)CC(=O)CF	CC(C)(C)CC(=[OH+])CF	196.5